Reaction energies, computed (isolated molecules, 298.15 K, ±0.04 eV)

reaction,type,ΔH (eV),Gibbs energy of reaction (eV)
CC(=O)NCC(=O)OC(=O)CC(F)(F)F + chlorine (ClCl) = CC(=O)NC(Cl)C(=O)OC(=O)CC(F)(F)F + hydrogen chloride (Cl),chlorination of a saturated carbon,-1.111,-1.095
CC(=O)NCC(=O)OC(=O)CC1CC1 + water (O) = acetic acid (CC(=O)O) + NCC(=O)OC(=O)CC1CC1,hydrolysis of the C(=O)-N bond,0.222,0.134
CC(=O)NCC(=O)OC(=O)Cc1ccc(Cl)cc1 + chlorine (ClCl) = CC(=O)NCC(=O)OC(=O)Cc1ccc(Cl)cc1Cl + hydrogen chloride (Cl),chlorination of the aromatic ring,-1.172,-1.133
CC(=O)OC(=O)CC(C)(C)C + water (O) = acetic acid (CC(=O)O) + CC(C)(C)CC(=O)O,hydrolysis of the C(=O)-O bond,-0.439,-0.499